# Conformers of CCc1ccc(/C(Br)=N/O)c2occc12 (computed, isolated molecules, atoms numbered as in the SMILES, hydrogens last, ±0.1 kcal/mol)

conformer: shape, energy above the lowest (kcal/mol)
- 1: C1-C2-C3-C4 104°; C5-C6-C7-Br8 24°; C7-N9-O10-H23 180°, 0.00
- 2: C1-C2-C3-C4 -101°; C5-C6-C7-Br8 28°; C7-N9-O10-H23 180°, 0.02
- 3: C1-C2-C3-C4 101°; C5-C6-C7-Br8 -130°; C7-N9-O10-H23 -178°, 0.36
- 4: C1-C2-C3-C4 -103°; C5-C6-C7-Br8 -131°; C7-N9-O10-H23 -178°, 0.38
- 5: C1-C2-C3-C4 -101°; C5-C6-C7-Br8 26°; C7-N9-O10-H23 0°, 1.35